A distorted molecule, calculated forces (eV/Å, ±0.009) and positions (Å). Atoms in the order of the SMILES, hydrogens last

## CN(C)[C@@H](O)/C=C\c1ccncc1

Energy above the relaxed shape: 5.643 eV

27
forces, positions
C 8.396 -0.676 -1.625 -1.090 1.309 -2.325
N -1.893 0.220 2.893 -0.963 0.052 -1.621
C -0.138 13.297 -9.669 -1.829 -1.091 -2.127
C 0.482 -1.280 -0.868 -1.359 0.413 -0.237
O 1.515 0.090 2.307 -2.716 0.957 -0.153
C -4.130 -4.978 2.204 -1.152 -0.745 0.627
C -2.122 -1.458 -0.054 -0.185 -1.216 1.458
C -1.098 1.247 -6.167 1.112 -0.630 1.526
C 1.512 -2.356 8.568 1.830 -0.592 2.602
C 1.326 1.988 -3.684 3.057 -0.008 2.769
N 0.042 -0.221 0.117 3.602 0.644 1.655
C -3.196 -1.966 3.765 2.982 0.650 0.441
C 7.416 1.035 9.047 1.627 -0.018 0.342
H -1.126 1.055 1.121 -0.548 1.032 -3.319
H -2.514 -2.739 -1.066 -0.312 2.218 -1.846
H -4.553 1.824 -0.589 -1.995 1.636 -2.509
H -0.135 -0.303 0.549 -2.853 -0.739 -2.289
H 1.455 -10.606 6.969 -1.740 -1.818 -1.636
H -0.454 -1.008 1.269 -1.436 -1.114 -3.197
H 0.147 1.841 0.219 -0.561 1.039 0.076
H -0.034 -0.507 -2.268 -2.802 1.207 0.829
H 2.753 2.543 -0.458 -2.179 -1.534 0.720
H 0.583 2.024 -1.185 -0.425 -2.176 2.082
H 0.870 1.435 -2.435 1.402 -1.163 3.590
H -0.726 -0.520 0.087 3.712 0.119 3.629
H 0.057 -0.239 -0.453 3.416 1.294 -0.301
H -4.435 0.259 -8.595 1.325 0.097 -0.515

Bond to hydrogen, length, relaxed length, force on H away from its neighbour:
C1–H14 1.166 1.089 -1.730
C1–H15 1.289 1.088 -3.846
C1–H16 0.980 1.095 4.925
C3–H17 1.095 1.095 -0.052
C3–H18 0.882 1.088 12.772
C3–H19 1.140 1.089 -1.327
C4–H20 1.061 1.093 1.261
O5–H21 1.017 0.959 -2.312
C6–H22 1.298 1.084 -3.756
C7–H23 1.170 1.084 -2.413
C9–H24 1.219 1.082 -2.952
C10–H25 1.088 1.083 -0.429
C12–H26 1.074 1.083 0.193
C13–H27 0.916 1.082 9.537